**Conformers (calculated, gas phase, atoms numbered as in the SMILES, hydrogens last, from a machine-learned potential, ±0.4 kJ/mol)**

CC(C)c1cc(-c2ccc(C(F)(F)F)cc2)n[nH]1

| conformer | shape | ΔE (kJ/mol) |
| --- | --- | --- |
| 1 | C1-C2-C4-C5 62°; C5-C6-C7-C8 0°; C9-C10-C11-F12 -152° | 0.0 |
| 2 | C1-C2-C4-C5 118°; C5-C6-C7-C8 1°; C9-C10-C11-F12 -32° | 0.5 |

N#Cc1ccc(/C=C/OCCO)cc1

| conformer | shape | ΔE (kJ/mol) |
| --- | --- | --- |
| 1 | C5-C6-C7-C8 -20°; C7-C8-O9-C10 0°; C8-O9-C10-C11 178°; O9-C10-C11-O12 -64°; C10-C11-O12-H23 57° | 0.0 |
| 2 | C5-C6-C7-C8 20°; C7-C8-O9-C10 -163°; C8-O9-C10-C11 -168°; O9-C10-C11-O12 63°; C10-C11-O12-H23 -58° | 6.3 |
| 3 | C5-C6-C7-C8 -21°; C7-C8-O9-C10 -2°; C8-O9-C10-C11 85°; O9-C10-C11-O12 62°; C10-C11-O12-H23 -55° | 7.1 |
| 4 | C5-C6-C7-C8 -162°; C7-C8-O9-C10 1°; C8-O9-C10-C11 179°; O9-C10-C11-O12 -180°; C10-C11-O12-H23 -178° | 7.8 |
| 5 | C5-C6-C7-C8 161°; C7-C8-O9-C10 -173°; C8-O9-C10-C11 80°; O9-C10-C11-O12 60°; C10-C11-O12-H23 -53° | 9.0 |

CP(C)[C@@H]1O[C@H]1[S@@](C)=O

| conformer | shape | ΔE (kJ/mol) |
| --- | --- | --- |
| 1 | C1-P2-C4-O5 36°; O5-C6-S7-C8 -59° | 0.0 |
| 2 | C1-P2-C4-O5 177°; O5-C6-S7-C8 -57° | 2.6 |
| 3 | C1-P2-C4-O5 -64°; O5-C6-S7-C8 158° | 6.3 |
| 4 | C1-P2-C4-O5 161°; O5-C6-S7-C8 -57° | 7.4 |
| 5 | C1-P2-C4-O5 172°; O5-C6-S7-C8 159° | 10.9 |

CP(C)[C@@H]1O[C@H]1[S@](C)=O

| conformer | shape | ΔE (kJ/mol) |
| --- | --- | --- |
| 1 | C1-P2-C4-O5 -62°; O5-C6-S7-C8 -71° | 0.0 |
| 2 | C1-P2-C4-O5 170°; O5-C6-S7-C8 -75° | 1.1 |
| 3 | C1-P2-C4-O5 161°; O5-C6-S7-C8 -73° | 5.1 |

C[C@@H]1C[C@@H](S[C@H]2C[C@@H](/C=N\O)[C@@H](C)C2)[C@H](C#N)C[C@@](O)(NO)[C@H]1O

| conformer | shape | ΔE (kJ/mol) |
| --- | --- | --- |
| 1 | C3-C4-S5-C6 -166°; C4-S5-C6-C7 60°; C7-C8-C9-N10 -76°; C9-N10-O11-H37 -180°; C18-C19-O20-H47 -158°; hydrogen bond O20-H···O24 2.11 Å | 0.0 |
| 2 | C3-C4-S5-C6 -78°; C4-S5-C6-C7 177°; C7-C8-C9-N10 57°; C9-N10-O11-H37 -179°; C18-C19-O20-H47 61° | 7.3 |
| 3 | C3-C4-S5-C6 -174°; C4-S5-C6-C7 63°; C7-C8-C9-N10 -150°; C9-N10-O11-H37 178°; C18-C19-O20-H47 69° | 11.1 |
| 4 | C3-C4-S5-C6 66°; C4-S5-C6-C7 144°; C7-C8-C9-N10 -164°; C9-N10-O11-H37 178°; C18-C19-O20-H47 -144°; hydrogen bond O20-H···O24 2.10 Å; hydrogen bond O24-H···O22 2.02 Å | 13.9 |
| 5 | C3-C4-S5-C6 -101°; C4-S5-C6-C7 -69°; C7-C8-C9-N10 -147°; C9-N10-O11-H37 176°; C18-C19-O20-H47 140°; hydrogen bond O20-H···O22 1.97 Å; hydrogen bond O22-H···O24 2.17 Å | 14.5 |

C[C@@H]1C[C@@H](S[C@H]2C[C@@H](C)[C@H](O)[C@](O)(NO)C[C@@H]2C#N)C[C@H]1/C=N/O

| conformer | shape | ΔE (kJ/mol) |
| --- | --- | --- |
| 1 | C3-C4-S5-C6 -76°; C4-S5-C6-C7 87°; C8-C10-O11-H40 -178°; C10-C12-O13-H41 -160°; C10-C12-N14-O15 158°; hydrogen bond O11-H···O13 2.14 Å; hydrogen bond O13-H···O15 2.08 Å; hydrogen bond O15-H···N19 2.16 Å | 0.0 |
| 2 | C3-C4-S5-C6 -80°; C4-S5-C6-C7 -54°; C8-C10-O11-H40 -178°; C10-C12-O13-H41 -159°; C10-C12-N14-O15 158°; hydrogen bond O11-H···O13 2.13 Å; hydrogen bond O13-H···O15 2.08 Å; hydrogen bond O15-H···N19 2.18 Å | 2.5 |
| 3 | C3-C4-S5-C6 178°; C4-S5-C6-C7 86°; C8-C10-O11-H40 157°; C10-C12-O13-H41 -66°; C10-C12-N14-O15 48°; hydrogen bond O11-H···O15 2.19 Å | 23.3 |
| 4 | C3-C4-S5-C6 178°; C4-S5-C6-C7 88°; C8-C10-O11-H40 -162°; C10-C12-O13-H41 -164°; C10-C12-N14-O15 170° | 27.5 |
| 5 | C3-C4-S5-C6 -66°; C4-S5-C6-C7 -44°; C8-C10-O11-H40 158°; C10-C12-O13-H41 -164°; C10-C12-N14-O15 38°; hydrogen bond O11-H···O15 2.08 Å | 30.7 |